# Acidities (computed, gas phase, 298.15 K, from a machine-learned potential, ±2 kJ/mol)

## NCCC=Cc1cccc(F)c1

| ion formed | atom | deprotonation enthalpy (kJ/mol) |
| --- | --- | --- |
| [NH-]CCC=Cc1cccc(F)c1 | N | 1623 |

## NCCC=Cc1cccc(N)c1

| ion formed | atom | deprotonation enthalpy (kJ/mol) |
| --- | --- | --- |
| [NH-]c1cccc(C=CCCN)c1 | N | 1523 |
| [NH-]CCC=Cc1cccc(N)c1 | N | 1622 |

## NCCC=Cc1cccc(O)c1

| ion formed | atom | deprotonation enthalpy (kJ/mol) |
| --- | --- | --- |
| NCCC=Cc1cccc([O-])c1 | O | 1446 |
| [NH-]CCC=Cc1cccc(O)c1 | N | 1629 |